Reaction energies, computed (gas phase, 298.15 K, from a machine-learned potential, ±3 kJ/mol)

reaction	type	reaction enthalpy (kJ/mol)	Gibbs energy of reaction (kJ/mol)
CCOc1c[nH]cc1C + C = CC + COc1c[nH]cc1C	exchange of groups with methane	25	22
COC1CCC(CN)C1 + C = CN + COC1CCC(C)C1	exchange of groups with methane	19	9
CN=C(CCl)CC1CCC1 + C = CCl + CN=C(C)CC1CCC1	exchange of groups with methane	10	3